## Calculated isomers (gas phase, 298.15 K)

### C7H10N2O (±0.009 eV)

isomer	relative enthalpy (eV)
C#CC/C(CC(N)=O)=N\C	0.033
C#CC/C(CC(N)=O)=N/C	0.000

### C7H10O2 (±0.018 eV)

isomer	relative enthalpy (eV)
C=COC(=O)CC1CC1	0.960
C=CCO/C=C/[C@@H]1CO1	2.654
C=CO[C@@H](C=C)[C@H]1CO1	2.622
O=C(O)C/C=C/C1CC1	0.544
COC(=O)[C@@H]1C=CCC1	0.000